**Electron affinities of radicals (calculated, gas phase, 298.15 K, ±2 kJ/mol)**

radical: anion, electron affinity (kJ/mol)
COC(=O)N1C[C](C(C)=O)CC1=O: COC(=O)N1C[C-](C(C)=O)CC1=O, 204.5
[CH2]C(=O)C1CC(=O)N(C(=O)OC)C1: [CH2-]C(=O)C1CC(=O)N(C(=O)OC)C1, 240.5
COC(=O)N1CC(C(C)=O)[CH]C1=O: COC(=O)N1CC(C(C)=O)[CH-]C1=O, 231.5
O=C1[CH]C(F)CN1CO: O=C1[CH-]C(F)CN1CO, 234.4
[O]CN1CC(F)CC1=O: O=C1CC(F)CN1C[O-], 251.8
[C]#Cc1ccc2nc(SC)[nH]c2c1: [C-]#Cc1ccc2nc(SC)[nH]c2c1, 297.1
C#Cc1ccc2c(c1)[N]C(SC)=N2: C#Cc1ccc2nc(SC)[n-]c2c1, 312.3
[NH]C(CO)C(=O)NCC(F)(F)F: [NH-]C(CO)C(=O)NCC(F)(F)F, 215.6
N[C](CO)C(=O)NCC(F)(F)F: N[C-](CO)C(=O)NCC(F)(F)F, 160.7
NC(CO)C(=O)[N]CC(F)(F)F: NC(CO)C(=O)[N-]CC(F)(F)F, 352.6